Computed bond strengths (gas phase, 298.15 K, some bonds left out, machine-learned potential, ±0.03 eV):

**COCC(C)(C)O**

bond	radicals formed	bond dissociation enthalpy (eV)
C-O	[CH3] + CC(C)(O)C[O]	3.631
C-O	C[O] + [CH2]C(C)(C)O	3.822
C-C	[CH2]OC + C[C](C)O	3.659
C-C	COC[C](C)O + [CH3]	3.733
C-O	COC[C](C)C + [OH]	4.266
C-H	[CH2]OCC(C)(C)O + [H]	4.187
C-H	CO[CH]C(C)(C)O + [H]	4.188
C-H	[CH2]C(C)(O)COC + [H]	4.474
O-H	COCC(C)(C)[O] + [H]	4.659

**OC(S)c1cccs1**

bond	radicals formed	bond dissociation enthalpy (eV)
C-O	[OH] + S[CH]c1cccs1	3.369
C-S	O[CH]c1cccs1 + [SH]	2.542
C-C	O[CH]S + [c]1cccs1	4.349
O-H	[O]C(S)c1cccs1 + [H]	4.474
C-H	O[C](S)c1cccs1 + [H]	3.446
S-H	OC([S])c1cccs1 + [H]	3.797
C-H	OC(S)c1[c]ccs1 + [H]	5.020
C-H	OC(S)c1c[c]cs1 + [H]	5.010
C-H	OC(S)c1cc[c]s1 + [H]	5.102

**CN(CC(=O)Oc1ccccc1)c1ncccc1Oc1ccco1**

bond	radicals formed	bond dissociation enthalpy (eV)
C-N	[CH3] + O=C(C[N]c1ncccc1Oc1ccco1)Oc1ccccc1	3.214
C-N	C[N]c1ncccc1Oc1ccco1 + [CH2]C(=O)Oc1ccccc1	3.044
C-O	CN(C[C]=O)c1ncccc1Oc1ccco1 + [O]c1ccccc1	3.299
C-N	C[N]CC(=O)Oc1ccccc1 + [c]1ncccc1Oc1ccco1	4.221
C-O	CN(CC(=O)Oc1ccccc1)c1[c]cccn1 + [O]c1ccco1	2.402
C-O	CN(CC(=O)Oc1ccccc1)c1ncccc1[O] + [c]1ccco1	3.312
C-H	[CH2]N(CC(=O)Oc1ccccc1)c1ncccc1Oc1ccco1 + [H]	4.041
C-H	CN([CH]C(=O)Oc1ccccc1)c1ncccc1Oc1ccco1 + [H]	3.666
C-H	CN(CC(=O)Oc1[c]cccc1)c1ncccc1Oc1ccco1 + [H]	4.972
C-H	CN(CC(=O)Oc1c[c]ccc1)c1ncccc1Oc1ccco1 + [H]	4.894
C-H	CN(CC(=O)Oc1cc[c]cc1)c1ncccc1Oc1ccco1 + [H]	4.914
C-H	CN(CC(=O)Oc1ccccc1)c1n[c]ccc1Oc1ccco1 + [H]	4.672
C-H	CN(CC(=O)Oc1ccccc1)c1nc[c]cc1Oc1ccco1 + [H]	4.968
C-H	CN(CC(=O)Oc1ccccc1)c1ncc[c]c1Oc1ccco1 + [H]	4.943
C-H	CN(CC(=O)Oc1ccccc1)c1ncccc1Oc1[c]cco1 + [H]	5.269
C-H	CN(CC(=O)Oc1ccccc1)c1ncccc1Oc1c[c]co1 + [H]	5.192
C-H	CN(CC(=O)Oc1ccccc1)c1ncccc1Oc1cc[c]o1 + [H]	5.244

**O=C(Nc1ncc[nH]1)c1ccc(C=NO)c2nnncc12**

bond	radicals formed	bond dissociation enthalpy (eV)
C-N	O=[C]c1ccc(C=NO)c2nnncc12 + [NH]c1ncc[nH]1	3.503
C-N	[NH]C(=O)c1ccc(C=NO)c2nnncc12 + [c]1ncc[nH]1	5.192
C-C	O=[C]Nc1ncc[nH]1 + ON=Cc1cc[c]c2cnnnc12	4.447
C-C	O=C(Nc1ncc[nH]1)c1cc[c]c2nnncc12 + [CH]=NO	4.978
N-O	[N]=Cc1ccc(C(=O)Nc2ncc[nH]2)c2cnnnc12 + [OH]	2.758
N-H	O=C([N]c1ncc[nH]1)c1ccc(C=NO)c2nnncc12 + [H]	3.892
C-H	O=C(Nc1n[c]c[nH]1)c1ccc(C=NO)c2nnncc12 + [H]	5.133
C-H	O=C(Nc1nc[c][nH]1)c1ccc(C=NO)c2nnncc12 + [H]	5.253
N-H	O=C(NC1=NC=C[N]1)c1ccc(C=NO)c2nnncc12 + [H]	4.041
C-H	O=C(Nc1ncc[nH]1)c1[c]cc(C=NO)c2nnncc12 + [H]	4.832
C-H	O=C(Nc1ncc[nH]1)c1c[c]c(C=NO)c2nnncc12 + [H]	4.959
C-H	O=C(Nc1ncc[nH]1)c1ccc([C]=NO)c2nnncc12 + [H]	4.473
O-H	[O]N=Cc1ccc(C(=O)Nc2ncc[nH]2)c2cnnnc12 + [H]	3.574
C-H	O=C(Nc1ncc[nH]1)c1ccc(C=NO)c2nnn[c]c12 + [H]	4.590